Reaction energies, computed (isolated molecules, 298.15 K, ±0.4 to 0.8 kcal/mol):

reaction	type	reaction enthalpy (kcal/mol)	Gibbs energy of reaction (kcal/mol)
C=C(C)c1cc(=O)[nH]c(=O)[nH]1 + chlorine, ClCl → C=C(C)c1[nH]c(=O)[nH]c(=O)c1Cl + hydrogen chloride, Cl	chlorination of the aromatic ring	-22.4	-22.2
C=C(C)c1cc(=O)[nH]c(=O)[nH]1 + hydrogen chloride, Cl → CC(C)(Cl)c1cc(=O)[nH]c(=O)[nH]1	addition of hydrogen chloride to the C=C bond	-13.8	-2.6
methylphosphine, CP + chlorine, ClCl → PCCl + hydrogen chloride, Cl	chlorination of a saturated carbon	-25.9	-25.5
C=CC(=O)OCCc1ccccc1 + chlorine, ClCl → C=CC(=O)OC(Cl)Cc1ccccc1 + hydrogen chloride, Cl	chlorination of a saturated carbon	-30.5	-29.8
C=CC(=O)OCCc1ccccc1 + water, O → O=C(CCO)OCCc1ccccc1	addition of water to the C=C bond	-10.6	0.9
CC(C)(C)C(N)C(=O)OCC1CC1 + methane, C → isobutane, CC(C)C + CC(N)C(=O)OCC1CC1	exchange of groups with methane	3.9	1.2
CC(C)(C)C(N)C(=O)OCC1CC1 + water, O → CC(C)(C)C(N)C(=O)O + hydroxymethylcyclopropane, OCC1CC1	hydrolysis of the C(=O)-O bond	4.7	3.0
CCc1ccc(SC)cc1 + nitric acid, O[N+](=O)[O-] → CCc1ccc(SC)cc1[N+](=O)[O-] + water, O	nitration of the aromatic ring with nitric acid	-28.8	-26.8
CCc1ccc(SC)cc1 + chlorine, ClCl → CCc1ccc(SCCl)cc1 + hydrogen chloride, Cl	chlorination of a saturated carbon	-27.0	-26.4